Enthalpies of isomers of C20H32N2O, computed (isolated molecules, 298.15 K, machine-learned potential, ±1.4 kJ/mol)

isomer: relative enthalpy (kJ/mol)
CO[C@]1(Cc2ccccc2C)C[C@H]1C[C@H]1CCC[C@@H](NN)CC1: 0.0
CO[C@]1(Cc2ccccc2C)C[C@H]1C[C@H]1CCC[C@H](NN)CC1: 0.1
CO[C@]1(Cc2ccccc2C)C[C@H]1C[C@@H]1CCC[C@H](NN)CC1: 10.1
CO[C@]1(Cc2ccccc2C)C[C@H]1C[C@@H]1CCC[C@@H](NN)CC1: 12.2